Conformers of O=C(O)CC#CCC1CC1, computed (gas phase, atoms numbered as in the SMILES, hydrogens last, ±0.4 kJ/mol):

| conformer | shape | relative energy (kJ/mol) |
| --- | --- | --- |
| 1 | O1-C2-O3-H11 0°; O1-C2-C4-C5 1°; C6-C7-C8-C9 -38° | 0.00 |
| 2 | O1-C2-O3-H11 0°; O1-C2-C4-C5 -2°; C6-C7-C8-C9 -36° | 2.20 |
| 3 | O1-C2-O3-H11 -1°; O1-C2-C4-C5 129°; C6-C7-C8-C9 -36° | 2.59 |
| 4 | O1-C2-O3-H11 -1°; O1-C2-C4-C5 127°; C6-C7-C8-C9 -35° | 2.72 |
| 5 | O1-C2-O3-H11 0°; O1-C2-C4-C5 0°; C6-C7-C8-C9 36° | 3.24 |